**Calculated isomers (gas phase, 298.15 K, ±0.2 kcal/mol)**

C9H17NO2Si:

isomer	relative enthalpy (kcal/mol)
C=C(CO/C=C\C(N)=O)[Si](C)(C)C	0.1
C=C(CO/C=C/C(N)=O)[Si](C)(C)C	0.0

C13H15ClO3:

isomer	relative enthalpy (kcal/mol)
O=C(Oc1ccccc1)[C@]1(Cl)CC[C@@H](CO)C1	0.2
O=C(Oc1ccccc1)[C@]1(Cl)CC[C@H](CO)C1	0.0

C8H11F3O2:

isomer	relative enthalpy (kcal/mol)
O=C(O)[C@@H]1CC[C@H](C(F)(F)F)CC1	0.5
O=C(O)[C@@H]1CC[C@@H](C(F)(F)F)CC1	0.0

C13H14O4:

isomer	relative enthalpy (kcal/mol)
COc1ccc(CC(=O)/C=C\OC(C)=O)cc1	1.3
COc1ccc(CC(=O)/C=C/OC(C)=O)cc1	0.0